Computed dissociation curves (gas phase, molecules kept rigid in the shapes that they have in contact, zero with the same shapes far apart, ±0.1 kcal/mol)

N=CF and Cl (hydrogen chloride), N···Cl

distance (Å): interaction energy (kcal/mol)
2.79: -2.4
2.99: -5.7
3.19: -6.5
3.39: -6.1
3.59: -5.2
3.89: -3.9
4.19: -2.9
4.69: -1.7
5.19: -1.0
6.19: -0.4
7.19: -0.2
9.19: -0.1

O=CCC(=O)[SiH3] and c1ccoc1 (furan), Si···O

2.78: -3.1
2.98: -4.8
3.18: -5.2
3.38: -4.9
3.58: -4.4
3.88: -3.5
4.18: -2.7
4.68: -1.7
5.18: -1.1
6.18: -0.5
7.18: -0.2
9.18: -0.1

NC(N)=O (urea) and C1CCCC1 (cyclopentane), C···C

3.25: -1.4
3.45: -2.9
3.65: -3.2
3.85: -3.0
4.05: -2.6
4.35: -2.0
4.65: -1.5
5.15: -0.9
5.65: -0.5
6.65: -0.2
7.65: -0.1
9.65: 0.0

C/N=C(/C)Br and c1cnc[nH]1, N···H

1.59: -2.9
1.79: -6.6
1.99: -7.5
2.19: -7.0
2.39: -6.1
2.69: -4.7
2.99: -3.4
3.49: -2.0
3.99: -1.2
4.99: -0.5
5.99: -0.2
7.99: -0.1

CC(C)=O (acetone) and BrBr (bromine), O···Br

2.27: -1.9
2.47: -5.0
2.67: -5.7
2.87: -5.3
3.07: -4.6
3.37: -3.4
3.67: -2.5
4.17: -1.4
4.67: -0.9
5.67: -0.3
6.67: -0.1
8.67: 0.0

[SiH3]/C=C/S and c1cc[nH]c1 (pyrrole), S···N

3.14: -2.8
3.34: -4.9
3.54: -5.4
3.74: -5.1
3.94: -4.5
4.24: -3.5
4.54: -2.7
5.04: -1.7
5.54: -1.1
6.54: -0.5
7.54: -0.2
9.54: -0.1